Enthalpies of isomers, calculated (gas phase, 298.15 K)

C7H11NO2 (±0.02 eV):

isomer: ΔH relative to the lowest isomer listed (eV)
CC(=O)O/N=C/C1CCC1: 2.178
C=CC/C(C[C@@H]1CO1)=N/O: 3.390
C=CCCN(C=O)CC=O: 0.987
C=CCC(=O)C(=O)CCN: 1.076
CC(C)COC(=O)CC#N: 0.000

C10H17BrClN3O (±0.011 eV):

NC(=O)N1C[C@@H]2CC[C@@](N)(Br)C[C@H]2C[C@H]1Cl: 0.260
NC(=O)N1C[C@@H]2CC[C@@](N)(Br)C[C@@H]2C[C@H]1Cl: 0.187
NC(=O)N1C[C@@H]2CC[C@@](N)(Br)C[C@@H]2C[C@@H]1Cl: 0.242
NC(=O)N1C[C@@H]2CC[C@@](N)(Br)C[C@H]2C[C@@H]1Cl: 0.000

C10H10N2S (±0.02 eV):

C#CC[C@@](N)(C#N)Cc1cccs1: 0.566
CC#CNC(=S)Nc1ccccc1: 0.072
C#CCNC(=S)Nc1ccccc1: 0.113
C#CNC(=S)Nc1ccc(C)cc1: 0.155
C=C[C@@H](N/C=C\C#N)c1cccs1: 0.000
C#CNC(=S)NCc1ccccc1: 0.182

C15H28NPS2 (±0.013 eV):

CP(C)[C@@H]1C[C@@H](CN[C@]2(C)CCCS2)[C@@H]2CC[C@H]2S1: 0.118
CP(C)[C@@H]1C[C@@H](CN[C@@]2(C)CCCS2)[C@@H]2CC[C@@H]2S1: 0.031
CP(C)[C@@H]1C[C@@H](CN[C@]2(C)CCCS2)[C@H]2CC[C@@H]2S1: 0.189
CP(C)[C@@H]1C[C@@H](CN[C@]2(C)CCCS2)[C@H]2CC[C@H]2S1: 0.000

C10H15N5O2S2 (±0.013 eV):

O=C(NNc1cc(/C=N\O)sn1)N[C@@H]1CCCSC1: 0.000
O=C(NNc1cc(/C=N/O)sn1)N[C@@H]1CCCSC1: 0.116

C9H9BN2O4 (±0.011 eV):

O=[N+]([O-])c1ccc(/N=C\C=C\B(O)O)cc1: 0.094
O=[N+]([O-])c1ccc(/N=C/C=C\B(O)O)cc1: 0.039
O=[N+]([O-])c1ccc(/N=C/C=C/B(O)O)cc1: 0.000
O=[N+]([O-])c1ccc(/N=C\C=C/B(O)O)cc1: 0.171

C3H3BrO2 (±0.013 eV):

O=C(O)/C=C/Br: 0.000
O=C1OC[C@@H]1Br: 0.545
O=CCC(=O)Br: 0.255
O=C[C@@H]1O[C@H]1Br: 1.642
CC(=O)C(=O)Br: 0.153

C9H15PSi (±0.02 eV):

CP(C)C[SiH2]c1ccccc1: 0.000
CP(C)Cc1cccc([SiH3])c1: 0.307